Calculated electron affinities of radicals (isolated molecules, 298.15 K, ±0.03 eV)

radical: anion; electron affinity (eV)
N#Cc1cccc2ccc([O])cc12: N#Cc1cccc2ccc([O-])cc12; 2.916
[NH]C(=O)c1ccc2cccc(Br)c2c1: [NH-]C(=O)c1ccc2cccc(Br)c2c1; 3.232
[NH]C(=O)c1ccc2cccc(C(=O)O)c2c1: [NH-]C(=O)c1ccc2cccc(C(=O)O)c2c1; 3.197
NC(=O)c1ccc2cccc(C([O])=O)c2c1: NC(=O)c1ccc2cccc(C(=O)[O-])c2c1; 3.985
[NH]C(=O)c1ccc2cccc(C(F)(F)F)c2c1: [NH-]C(=O)c1ccc2cccc(C(F)(F)F)c2c1; 3.284